Computed deprotonation enthalpies of CC(C)(C)CC(=O)C(=O)O (isolated molecules, 298.15 K, machine-learned potential, ±0.5 kcal/mol)

ion formed,atom,deprotonation enthalpy (kcal/mol)
CC(C)(C)CC(=O)C(=O)[O-],O,334.3
CC(C)(C)[CH-]C(=O)C(=O)O,C,337.8